**Bond strengths, computed (gas phase, 298.15 K, machine-learned potential, ±2 kJ/mol)**

**C=C(C=CF)CN**

| bond | radicals formed | bond dissociation enthalpy (kJ/mol) |
| --- | --- | --- |
| C-F | [CH]=CC(=C)CN + fluorine atom, [F] | 515 |
| C-C | C=[C]CN + [CH]=CF | 485 |
| C-H | [CH]=C(C=CF)CN + hydrogen atom, [H] | 470 |
| C-H | C=C(C=[C]F)CN + hydrogen atom, [H] | 470 |
| C-H | C=C([C]=CF)CN + hydrogen atom, [H] | 442 |
| N-H | C=C(C=CF)C[NH] + hydrogen atom, [H] | 420 |
| C-C | C=[C]C=CF + [CH2]N | 356 |
| C-H | C=C([CH]N)C=CF + hydrogen atom, [H] | 336 |
| C-N | [CH2]C(=C)C=CF + amino radical, [NH2] | 309 |

**C=C(C=CN)C(F)(F)F**

| bond | radicals formed | bond dissociation enthalpy (kJ/mol) |
| --- | --- | --- |
| C-C | C=[C]C(F)(F)F + [CH]=CN | 501 |
| C-F | C=C(C=CN)[C](F)F + fluorine atom, [F] | 497 |
| C-H | [CH]=C(C=CN)C(F)(F)F + hydrogen atom, [H] | 464 |
| C-H | C=C(C=[C]N)C(F)(F)F + hydrogen atom, [H] | 452 |
| C-H | C=C([C]=CN)C(F)(F)F + hydrogen atom, [H] | 445 |
| C-N | [CH]=CC(=C)C(F)(F)F + amino radical, [NH2] | 438 |
| C-C | C=[C]C=CN + F[C](F)F | 404 |
| N-H | C=C(C=C[NH])C(F)(F)F + hydrogen atom, [H] | 352 |

**C=C(C=CNC(C)=O)N(C)C**

| bond | radicals formed | bond dissociation enthalpy (kJ/mol) |
| --- | --- | --- |
| C-C | C=[C]N(C)C + [CH]=CNC(C)=O | 478 |
| C-N | [CH]=CC(=C)N(C)C + CC([NH])=O | 478 |
| C-H | [CH]=C(C=CNC(C)=O)N(C)C + hydrogen atom, [H] | 472 |
| C-H | C=C(C=[C]NC(C)=O)N(C)C + hydrogen atom, [H] | 469 |
| C-H | C=C([C]=CNC(C)=O)N(C)C + hydrogen atom, [H] | 454 |
| C-H | [CH2]C(=O)NC=CC(=C)N(C)C + hydrogen atom, [H] | 409 |
| C-H | [CH2]N(C)C(=C)C=CNC(C)=O + hydrogen atom, [H] | 392 |
| N-H | C=C(C=C[N]C(C)=O)N(C)C + hydrogen atom, [H] | 386 |
| C-C | C=C(C=CN[C]=O)N(C)C + methyl radical, [CH3] | 374 |
| C-N | C=[C]C=CNC(C)=O + C[N]C | 350 |
| C-N | C=C(C=C[NH])N(C)C + acetyl radical, C[C]=O | 341 |
| C-N | C=C(C=CNC(C)=O)[N]C + methyl radical, [CH3] | 281 |

**C=C(C=CO)S(C)(=O)=O**

| bond | radicals formed | bond dissociation enthalpy (kJ/mol) |
| --- | --- | --- |
| C-C | C=[C]S(C)(=O)=O + [CH]=CO | 509 |
| C-O | [CH]=CC(=C)S(C)(=O)=O + hydroxyl radical, [OH] | 481 |
| C-H | [CH]=C(C=CO)S(C)(=O)=O + hydrogen atom, [H] | 470 |
| C-H | C=C(C=[C]O)S(C)(=O)=O + hydrogen atom, [H] | 458 |
| C-H | C=C([C]=CO)S(C)(=O)=O + hydrogen atom, [H] | 451 |
| C-H | [CH2]S(=O)(=O)C(=C)C=CO + hydrogen atom, [H] | 439 |
| O-H | C=C(C=C[O])S(C)(=O)=O + hydrogen atom, [H] | 347 |
| C-S | C=C(C=CO)[S](=O)=O + methyl radical, [CH3] | 312 |
| C-S | C=[C]C=CO + C[S](=O)=O | 304 |

**C=C(C=CO)c1ccc(F)cc1**

| bond | radicals formed | bond dissociation enthalpy (kJ/mol) |
| --- | --- | --- |
| C-F | C=C(C=CO)c1cc[c]cc1 + fluorine atom, [F] | 530 |
| C-H | C=C(C=CO)c1c[c]c(F)cc1 + hydrogen atom, [H] | 482 |
| C-H | C=C(C=CO)c1[c]cc(F)cc1 + hydrogen atom, [H] | 474 |
| C-H | C=C(C=[C]O)c1ccc(F)cc1 + hydrogen atom, [H] | 469 |
| C-O | [CH]=CC(=C)c1ccc(F)cc1 + hydroxyl radical, [OH] | 461 |
| C-H | [CH]=C(C=CO)c1ccc(F)cc1 + hydrogen atom, [H] | 460 |
| C-C | C=[C]c1ccc(F)cc1 + [CH]=CO | 457 |
| C-H | C=C([C]=CO)c1ccc(F)cc1 + hydrogen atom, [H] | 439 |
| C-C | C=[C]C=CO + Fc1cc[c]cc1 | 437 |
| O-H | C=C(C=C[O])c1ccc(F)cc1 + hydrogen atom, [H] | 327 |

**C=C(C=CO)c1ccccc1**

| bond | radicals formed | bond dissociation enthalpy (kJ/mol) |
| --- | --- | --- |
| C-H | C=C(C=CO)c1cc[c]cc1 + hydrogen atom, [H] | 472 |
| C-H | C=C(C=CO)c1c[c]ccc1 + hydrogen atom, [H] | 471 |
| C-H | C=C(C=CO)c1[c]cccc1 + hydrogen atom, [H] | 470 |
| C-H | C=C(C=[C]O)c1ccccc1 + hydrogen atom, [H] | 462 |
| C-O | [CH]=CC(=C)c1ccccc1 + hydroxyl radical, [OH] | 462 |
| C-H | [CH]=C(C=CO)c1ccccc1 + hydrogen atom, [H] | 459 |
| C-C | C=[C]c1ccccc1 + [CH]=CO | 455 |
| C-H | C=C([C]=CO)c1ccccc1 + hydrogen atom, [H] | 439 |
| C-C | C=[C]C=CO + phenyl radical, [c]1ccccc1 | 433 |
| O-H | C=C(C=C[O])c1ccccc1 + hydrogen atom, [H] | 324 |